## Enthalpies of isomers, computed (gas phase, 298.15 K)

### C14H17N3O2Si (±4 kJ/mol)

| isomer | relative enthalpy (kJ/mol) |
| --- | --- |
| CON(c1cnon1)[Si](C)(C)CC#Cc1ccccc1 | 389.8 |
| CC(=O)c1ncc([Si](C)(C)C)cc1O[C@H](C#N)CC#N | 0.0 |

### C15H29N (±3 kJ/mol)

| isomer | relative enthalpy (kJ/mol) |
| --- | --- |
| CN[C@]12CC[C@H]1CCCCC[C@@H]2C(C)(C)C | 143.0 |
| CN(C)[C@H]1C[C@H]1C[C@@H]1CCC[C@H]1C(C)(C)C | 126.6 |
| C1CCCC(CCC[C@H]2CCNC2)CCC1 | 68.9 |
| C[C@H](C1CCCCCC1)[C@H]1CCCCNC1 | 60.7 |
| CC(C)[C@]12CCCC[C@H]1[C@H](C(C)(C)C)CN2 | 0.0 |

### C7H12O3 (±0.8 kJ/mol)

| isomer | relative enthalpy (kJ/mol) |
| --- | --- |
| C/C(O)=C\C(=O)CCCO | 41.6 |
| C/C(O)=C/C(=O)CCCO | 0.0 |